Enthalpies of isomers of C6H11NO4 (computed, gas phase, 298.15 K, ±0.9 kJ/mol):

{"isomer": "N[C@@](O)(CC(=O)O)C[C@@H]1CO1", "enthalpy_above_the_lowest_of_these_kj_per_mol": 3}
{"isomer": "N[C@@](O)(CC(=O)O)C[C@H]1CO1", "enthalpy_above_the_lowest_of_these_kj_per_mol": 0}